## Computed bonds broken and formed (isolated molecules, 298.15 K, bond dissociation enthalpies in kcal/mol, ±0.5 kcal/mol)

N#Cc1ccc(PCBr)cc1 + hydrogen, [H][H] -> hydrogen bromide, Br + CPc1ccc(C#N)cc1; broken Br-C in N#Cc1ccc(PCBr)cc1 66.3, H-H in hydrogen, [H][H] 104.1; formed Br-H in hydrogen bromide, Br 87.2, C-H in CPc1ccc(C#N)cc1 98.4; ΔH 170.4 - 185.6 = -15.2 kcal/mol

COC(=O)OCC#N + ammonia, N -> methylamine, CN + N#CCOC(=O)O; broken C-O in COC(=O)OCC#N 90.4, N-H in ammonia, N 107.2; formed C-N in methylamine, CN 84.2, O-H in N#CCOC(=O)O 112.1; ΔH 197.6 - 196.3 = 1.3 kcal/mol